Conformers (computed, isolated molecules, atoms numbered as in the SMILES, hydrogens last, ±0.4 kJ/mol)

NN[C@]1(B(O)O)C[C@H](NO)CCN1:

| conformer | shape | relative energy (kJ/mol) |
| --- | --- | --- |
| 1 | H14-N1-N2-C3 81°; N1-N2-C3-B4 65°; N2-C3-B4-O5 -43°; C3-B4-O5-H17 6°; C3-B4-O6-H18 -179°; N2 on C3 equatorial; B4 on C3 axial; N9 on C8 equatorial | 0.00 |
| 2 | H14-N1-N2-C3 -31°; N1-N2-C3-B4 64°; N2-C3-B4-O5 -85°; C3-B4-O5-H17 174°; C3-B4-O6-H18 5°; N2 on C3 equatorial; B4 on C3 axial; N9 on C8 equatorial; hydrogen bond O6-H···N13 2.20 Å | 0.46 |
| 3 | H14-N1-N2-C3 147°; N1-N2-C3-B4 59°; N2-C3-B4-O5 93°; C3-B4-O5-H17 4°; C3-B4-O6-H18 2°; N2 on C3 equatorial; B4 on C3 axial; N9 on C8 equatorial; hydrogen bond O5-H···N13 2.18 Å | 9.17 |
| 4 | H14-N1-N2-C3 99°; N1-N2-C3-B4 -180°; N2-C3-B4-O5 -28°; C3-B4-O5-H17 3°; C3-B4-O6-H18 178°; N2 on C3 equatorial; B4 on C3 axial; N9 on C8 equatorial | 11.08 |
| 5 | H14-N1-N2-C3 149°; N1-N2-C3-B4 -171°; N2-C3-B4-O5 -154°; C3-B4-O5-H17 -178°; C3-B4-O6-H18 1°; N2 on C3 equatorial; B4 on C3 axial; N9 on C8 equatorial | 14.89 |

CC(=O)[C@](O)(COc1cnncn1)C(C)(C)c1nnno1:

| conformer | shape | relative energy (kJ/mol) |
| --- | --- | --- |
| 1 | C1-C2-C4-O5 170°; C2-C4-O5-H25 8°; C2-C4-C6-O7 43°; C4-C6-O7-C8 174°; C6-O7-C8-C9 -178°; hydrogen bond O5-H···O3 1.91 Å | 0.00 |
| 2 | C1-C2-C4-O5 3°; C2-C4-O5-H25 -128°; C2-C4-C6-O7 54°; C4-C6-O7-C8 93°; C6-O7-C8-C9 166°; hydrogen bond O5-H···N13 1.92 Å | 0.57 |
| 3 | C1-C2-C4-O5 -2°; C2-C4-O5-H25 -128°; C2-C4-C6-O7 -167°; C4-C6-O7-C8 -84°; C6-O7-C8-C9 -167°; hydrogen bond O5-H···N13 1.85 Å | 7.65 |
| 4 | C1-C2-C4-O5 -19°; C2-C4-O5-H25 -74°; C2-C4-C6-O7 68°; C4-C6-O7-C8 -176°; C6-O7-C8-C9 178° | 11.56 |
| 5 | C1-C2-C4-O5 -174°; C2-C4-O5-H25 -7°; C2-C4-C6-O7 -71°; C4-C6-O7-C8 178°; C6-O7-C8-C9 -179°; hydrogen bond O5-H···O3 1.85 Å | 12.73 |

CCC(N)(N)C#N:

| conformer | shape | relative energy (kJ/mol) |
| --- | --- | --- |
| 1 | C1-C2-C3-N4 -176°; C2-C3-N4-H13 57°; C2-C3-N5-H15 -171° | 0.00 |
| 2 | C1-C2-C3-N4 60°; C2-C3-N4-H13 -61°; C2-C3-N5-H15 -59° | 0.05 |
| 3 | C1-C2-C3-N4 65°; C2-C3-N4-H13 176°; C2-C3-N5-H15 -169° | 3.20 |
| 4 | C1-C2-C3-N4 -60°; C2-C3-N4-H13 69°; C2-C3-N5-H15 -56° | 6.47 |
| 5 | C1-C2-C3-N4 60°; C2-C3-N4-H13 179°; C2-C3-N5-H15 -61° | 9.66 |

C=C(C)c1ccc(Cl)o1:

| conformer | shape | relative energy (kJ/mol) |
| --- | --- | --- |
| 1 | C1-C2-C4-C5 -180° | 0.00 |
| 2 | C1-C2-C4-C5 -1° | 6.81 |

O=C(O)CCCC1CCC1:

| conformer | shape | relative energy (kJ/mol) |
| --- | --- | --- |
| 1 | O1-C2-O3-H11 1°; O1-C2-C4-C5 16°; C2-C4-C5-C6 70°; C4-C5-C6-C7 -178°; C5-C6-C7-C8 68° | 0.00 |
| 2 | O1-C2-O3-H11 1°; O1-C2-C4-C5 18°; C2-C4-C5-C6 69°; C4-C5-C6-C7 66°; C5-C6-C7-C8 170° | 2.69 |
| 3 | O1-C2-O3-H11 0°; O1-C2-C4-C5 120°; C2-C4-C5-C6 -60°; C4-C5-C6-C7 178°; C5-C6-C7-C8 -172° | 2.96 |
| 4 | O1-C2-O3-H11 0°; O1-C2-C4-C5 -3°; C2-C4-C5-C6 -177°; C4-C5-C6-C7 -66°; C5-C6-C7-C8 -65° | 2.99 |
| 5 | O1-C2-O3-H11 -1°; O1-C2-C4-C5 98°; C2-C4-C5-C6 -180°; C4-C5-C6-C7 179°; C5-C6-C7-C8 -173° | 3.81 |

CC(C)c1cnc(Cc2ccccc2)cn1:

| conformer | shape | relative energy (kJ/mol) |
| --- | --- | --- |
| 1 | C1-C2-C4-C5 117°; N6-C7-C8-C9 -93°; C7-C8-C9-C10 -106° | 0.00 |
| 2 | C1-C2-C4-C5 118°; N6-C7-C8-C9 82°; C7-C8-C9-C10 -79° | 0.05 |
| 3 | C1-C2-C4-C5 119°; N6-C7-C8-C9 180°; C7-C8-C9-C10 -89° | 0.75 |
| 4 | C1-C2-C4-C5 119°; N6-C7-C8-C9 -115°; C7-C8-C9-C10 -115° | 0.85 |
| 5 | C1-C2-C4-C5 120°; N6-C7-C8-C9 155°; C7-C8-C9-C10 110° | 1.02 |